# Conformers, computed (isolated molecules, atoms numbered as in the SMILES, hydrogens last, ±0.1 kcal/mol)

## C=CC/C=C/C(=C)C(C)C

conformer: shape | relative energy (kcal/mol)
1: C1-C2-C3-C4 -116°; C2-C3-C4-C5 -116°; C4-C5-C6-C7 177°; C5-C6-C8-C9 162° | 0.00
2: C1-C2-C3-C4 11°; C2-C3-C4-C5 -115°; C4-C5-C6-C7 177°; C5-C6-C8-C9 161° | 0.11
3: C1-C2-C3-C4 120°; C2-C3-C4-C5 -121°; C4-C5-C6-C7 -177°; C5-C6-C8-C9 -161° | 0.60
4: C1-C2-C3-C4 -117°; C2-C3-C4-C5 -117°; C4-C5-C6-C7 180°; C5-C6-C8-C9 -64° | 1.86
5: C1-C2-C3-C4 10°; C2-C3-C4-C5 -116°; C4-C5-C6-C7 -179°; C5-C6-C8-C9 -64° | 1.88

## C=CC/C=C/C(=C)C1CCC1

1: C1-C2-C3-C4 10°; C2-C3-C4-C5 -117°; C4-C5-C6-C7 176°; C5-C6-C8-C9 -66° | 0.00
2: C1-C2-C3-C4 -118°; C2-C3-C4-C5 -119°; C4-C5-C6-C7 176°; C5-C6-C8-C9 -174° | 0.05
3: C1-C2-C3-C4 117°; C2-C3-C4-C5 116°; C4-C5-C6-C7 177°; C5-C6-C8-C9 -68° | 0.09
4: C1-C2-C3-C4 -118°; C2-C3-C4-C5 14°; C4-C5-C6-C7 -176°; C5-C6-C8-C9 174° | 0.44
5: C1-C2-C3-C4 -118°; C2-C3-C4-C5 10°; C4-C5-C6-C7 176°; C5-C6-C8-C9 -175° | 0.44